Computed bonds broken and formed (isolated molecules, 298.15 K, bond dissociation enthalpies in kJ/mol, from a machine-learned potential, ±2 kJ/mol)

O=C(Cl)CC(=O)C1CC1 + C -> CCl + O=CCC(=O)C1CC1
Broken: Cl-C in O=C(Cl)CC(=O)C1CC1 348.3, C-H in C 438.0
Formed: Cl-C in CCl 349.7, C-H in O=CCC(=O)C1CC1 373.5
ΔH = 786.3 - 723.2 = 63.1 kJ/mol

O=C(Cl)CC(=O)c1cccs1 + Br -> O=C(Br)CC(=O)c1cccs1 + Cl
Broken: C-Cl in O=C(Cl)CC(=O)c1cccs1 349.6, Br-H in Br 364.7
Formed: C-Br in O=C(Br)CC(=O)c1cccs1 287.4, Cl-H in Cl 431.1
ΔH = 714.3 - 718.5 = -4.2 kJ/mol

O=C(O)CC(=O)C1CC1 + Br -> O=C(O)CBr + O=CC1CC1
Broken: C-C in O=C(O)CC(=O)C1CC1 333.5, Br-H in Br 364.7
Formed: C-Br in O=C(O)CBr 259.6, C-H in O=CC1CC1 374.9
ΔH = 698.2 - 634.5 = 63.7 kJ/mol

O=C(O)CC(=O)O + Br -> O=C(O)C(Br)C(=O)O + [H][H]
Broken: C-H in O=C(O)CC(=O)O 390.4, Br-H in Br 364.7
Formed: C-Br in O=C(O)C(Br)C(=O)O 232.6, H-H in [H][H] 435.4
ΔH = 755.1 - 668.0 = 87.1 kJ/mol

O=C(O)CC(=O)c1ccncc1 + OO -> O=C(O)CO + O=C(O)c1ccncc1
Broken: C-C in O=C(O)CC(=O)c1ccncc1 329.5, O-O in OO 209.5
Formed: C-O in O=C(O)CO 379.1, C-O in O=C(O)c1ccncc1 461.4
ΔH = 539.0 - 840.5 = -301.5 kJ/mol